## Computed electron affinities of radicals (gas phase, 298.15 K, machine-learned potential, ±3 kJ/mol)

radical: anion; electron affinity (kJ/mol)
- COC(=O)c1cc2cc(C[CH]C#N)cc(N)c2cn1: COC(=O)c1cc2cc(C[CH-]C#N)cc(N)c2cn1; 188.6
- COC(=O)c1cc2cc(CCC#N)cc([NH])c2cn1: COC(=O)c1cc2cc(CCC#N)cc([NH-])c2cn1; 255.8
- COC(=O)c1cc2c(nc1Cl)[N]N=N2: COC(=O)c1cc2nn[n-]c2nc1Cl; 418.0
- COC(=O)C1=C[N]C=C1: COC(=O)c1cc[n-]c1; 272.7
- COC(=O)c1ccc(C(=O)[C]2CC(Cl)(OC(C)Br)CN2)cc1: COC(=O)c1ccc(C(=O)[C-]2CC(Cl)(OC(C)Br)CN2)cc1; 168.5
- COC(=O)c1ccc(C(=O)C2CC(Cl)(OC(C)Br)C[N]2)cc1: COC(=O)c1ccc(C(=O)C2CC(Cl)(OC(C)Br)C[N-]2)cc1; 211.8
- COC(=O)c1ccc(Cc2cc(C)[nH]c2O[CH]C(C)=O)cc1: COC(=O)c1ccc(Cc2cc(C)[nH]c2O[CH-]C(C)=O)cc1; 239.6
- [CH2]C(=O)COc1[nH]c(C)cc1Cc1ccc(C(=O)OC)cc1: [CH2-]C(=O)COc1[nH]c(C)cc1Cc1ccc(C(=O)OC)cc1; 272.6